Enthalpies of isomers of C11H13ClO2 (computed, gas phase, 298.15 K, ±0.2 kcal/mol):

isomer,ΔH relative to the lowest isomer listed (kcal/mol)
Cl[C@H](CCOc1ccccc1)[C@@H]1CO1,0.0
Cl[C@H](CCOc1ccccc1)[C@H]1CO1,0.8